Calculated enthalpies of isomers of C15H19N5S (isolated molecules, 298.15 K, from a machine-learned potential, ±0.3 kcal/mol):

isomer: ΔH relative to the lowest isomer listed (kcal/mol)
C[C@@]1(Cc2ccnnc2)CNCS[C@H]1/C=N/c1cc[nH]c1: 0.0
C[C@@]1(Cc2ccnnc2)CNCS[C@@H]1/C=N/c1cc[nH]c1: 0.5
C[C@@]1(Cc2ccnnc2)CNCS[C@H]1/C=N\c1cc[nH]c1: 5.2
C[C@@]1(Cc2ccnnc2)CNCS[C@@H]1/C=N\c1cc[nH]c1: 5.4